**Calculated enthalpies of isomers (gas phase, 298.15 K, machine-learned potential, ±1.4 kJ/mol)**

C16H25N3O2S3:

isomer	ΔH relative to the lowest isomer listed (kJ/mol)
O=S(=O)(Nc1ccc[nH]1)[C@@H]1CC[C@H]2CSCC[C@@H]3NCSC[C@@]23C1	0.0
O=S(=O)(Nc1ccc[nH]1)[C@@H]1CC[C@@H]2CSCC[C@@H]3NCSC[C@@]23C1	12.8
O=S(=O)(Nc1ccc[nH]1)[C@@H]1CC[C@@H]2CSCC[C@H]3NCSC[C@]23C1	17.5

C5H8O2Si:

isomer	ΔH relative to the lowest isomer listed (kJ/mol)
[SiH3]OCc1ccco1	0.0
C#CC[SiH2]OCC=O	93.5
O=C/C=C/[C@@H]([SiH3])C=O	103.3
C#CCO[SiH2]C(C)=O	121.4

C10H14O:

isomer	ΔH relative to the lowest isomer listed (kJ/mol)
CC(C)[C@H]1C=C[C@@H](C=O)C=C1	0.0
CC(C)[C@H]1C=C[C@H](C=O)C=C1	1.2